Deprotonation enthalpies, computed (gas phase, 298.15 K, ±0.5 kcal/mol):

Fc1ccc2c(C3CC3)c[nH]c2c1

ion formed,atom,deprotonation enthalpy (kcal/mol)
Fc1ccc2c(C3CC3)c[n-]c2c1,N,345.7

Fc1ccc2c(S)c[nH]c2c1

ion formed,atom,deprotonation enthalpy (kcal/mol)
Fc1ccc2c(S)c[n-]c2c1,N,339.0
Fc1ccc2c([S-])c[nH]c2c1,S,340.9